## Computed conformers (isolated molecules, atoms numbered as in the SMILES, hydrogens last, ±0.1 kcal/mol)

### COc1ccc(C[C@@H](CN)CC(=O)O)cc1

conformer: shape | energy above the lowest (kcal/mol)
1: C1-O2-C3-C4 180°; C5-C6-C7-C8 -76°; C6-C7-C8-C9 165°; C7-C8-C9-N10 60°; C8-C9-N10-H27 166°; hydrogen bond O14-H···N10 1.72 Å | 0.00
2: C1-O2-C3-C4 -179°; C5-C6-C7-C8 -108°; C6-C7-C8-C9 62°; C7-C8-C9-N10 63°; C8-C9-N10-H27 -79° | 0.54
3: C1-O2-C3-C4 180°; C5-C6-C7-C8 76°; C6-C7-C8-C9 65°; C7-C8-C9-N10 63°; C8-C9-N10-H27 77° | 0.63
4: C1-O2-C3-C4 180°; C5-C6-C7-C8 -101°; C6-C7-C8-C9 59°; C7-C8-C9-N10 61°; C8-C9-N10-H27 -160° | 1.02
5: C1-O2-C3-C4 0°; C5-C6-C7-C8 85°; C6-C7-C8-C9 -68°; C7-C8-C9-N10 -61°; C8-C9-N10-H27 62° | 1.25

### CP(C)[C@@H](CN)C[C@@H]1CO1

1: C1-P2-C4-C5 -93°; P2-C4-C5-N6 72°; C4-C5-N6-H20 -161°; P2-C4-C7-C8 177°; C4-C7-C8-C9 152° | 0.00
2: C1-P2-C4-C5 171°; P2-C4-C5-N6 -160°; C4-C5-N6-H20 -84°; P2-C4-C7-C8 178°; C4-C7-C8-C9 155°; hydrogen bond N6-H···O10 2.09 Å | 0.69
3: C1-P2-C4-C5 168°; P2-C4-C5-N6 -65°; C4-C5-N6-H20 65°; P2-C4-C7-C8 169°; C4-C7-C8-C9 155° | 1.33
4: C1-P2-C4-C5 163°; P2-C4-C5-N6 62°; C4-C5-N6-H20 172°; P2-C4-C7-C8 160°; C4-C7-C8-C9 145° | 1.35
5: C1-P2-C4-C5 64°; P2-C4-C5-N6 -169°; C4-C5-N6-H20 64°; P2-C4-C7-C8 71°; C4-C7-C8-C9 140° | 1.73

### CP(C)[C@@H](CN)C[C@H]1CO1

1: C1-P2-C4-C5 63°; P2-C4-C5-N6 178°; C4-C5-N6-H20 162°; P2-C4-C7-C8 -69°; C4-C7-C8-C9 -152°; hydrogen bond N6-H···O10 2.25 Å | 0.00
2: C1-P2-C4-C5 75°; P2-C4-C5-N6 71°; C4-C5-N6-H20 -179°; P2-C4-C7-C8 -172°; C4-C7-C8-C9 -136° | 0.49
3: C1-P2-C4-C5 63°; P2-C4-C5-N6 179°; C4-C5-N6-H20 -68°; P2-C4-C7-C8 -71°; C4-C7-C8-C9 -154°; hydrogen bond N6-H···O10 2.30 Å | 0.70
4: C1-P2-C4-C5 52°; P2-C4-C5-N6 44°; C4-C5-N6-H20 77°; P2-C4-C7-C8 -66°; C4-C7-C8-C9 -151°; hydrogen bond N6-H···O10 2.12 Å | 1.04
5: C1-P2-C4-C5 160°; P2-C4-C5-N6 63°; C4-C5-N6-H20 168°; P2-C4-C7-C8 164°; C4-C7-C8-C9 -137° | 1.70

### CP(C)[C@@H](CN)C[N+](=O)[O-]

1: C1-P2-C4-C5 74°; P2-C4-C5-N6 66°; C4-C5-N6-H20 71°; P2-C4-C7-N8 -177°; C4-C7-N8-O9 102° | 0.00
2: C1-P2-C4-C5 -97°; P2-C4-C5-N6 60°; C4-C5-N6-H20 -85°; P2-C4-C7-N8 168°; C4-C7-N8-O9 -64° | 0.02
3: C1-P2-C4-C5 163°; P2-C4-C5-N6 168°; C4-C5-N6-H20 -174°; P2-C4-C7-N8 158°; C4-C7-N8-O9 155° | 0.34
4: C1-P2-C4-C5 68°; P2-C4-C5-N6 79°; C4-C5-N6-H20 -160°; P2-C4-C7-N8 170°; C4-C7-N8-O9 99° | 0.77
5: C1-P2-C4-C5 -98°; P2-C4-C5-N6 65°; C4-C5-N6-H20 -77°; P2-C4-C7-N8 69°; C4-C7-N8-O9 60° | 0.77

### CP(C)[C@@H](CN)Cc1ccncc1

1: C1-P2-C4-C5 170°; P2-C4-C5-N6 67°; C4-C5-N6-H23 -61°; P2-C4-C7-C8 177°; C4-C7-C8-C9 96° | 0.00
2: C1-P2-C4-C5 160°; P2-C4-C5-N6 65°; C4-C5-N6-H23 -78°; P2-C4-C7-C8 169°; C4-C7-C8-C9 100° | 0.88
3: C1-P2-C4-C5 150°; P2-C4-C5-N6 62°; C4-C5-N6-H23 -63°; P2-C4-C7-C8 59°; C4-C7-C8-C9 74° | 1.55
4: C1-P2-C4-C5 164°; P2-C4-C5-N6 68°; C4-C5-N6-H23 -162°; P2-C4-C7-C8 174°; C4-C7-C8-C9 113° | 1.60
5: C1-P2-C4-C5 165°; P2-C4-C5-N6 -172°; C4-C5-N6-H23 -168°; P2-C4-C7-C8 80°; C4-C7-C8-C9 58° | 1.86

### CP(C)C[C@@H](CN)B(O)O

1: C1-P2-C4-C5 -179°; P2-C4-C5-C6 169°; C4-C5-C6-N7 67°; C5-C6-N7-H22 -165°; C4-C5-B8-O9 37° | 0.00
2: C1-P2-C4-C5 96°; P2-C4-C5-C6 -65°; C4-C5-C6-N7 -61°; C5-C6-N7-H22 68°; C4-C5-B8-O9 45° | 4.74
3: C1-P2-C4-C5 -174°; P2-C4-C5-C6 180°; C4-C5-C6-N7 176°; C5-C6-N7-H22 -177°; C4-C5-B8-O9 120° | 5.38
4: C1-P2-C4-C5 165°; P2-C4-C5-C6 59°; C4-C5-C6-N7 173°; C5-C6-N7-H22 -177°; C4-C5-B8-O9 116° | 6.89